## Enthalpies of isomers (computed, isolated molecules, 298.15 K, ±0.01 eV)

### C8H12

isomer	ΔH relative to the lowest isomer listed (eV)
C=C/C(C)=C/C(=C)C	0.000
C=C/C(C)=C\C(=C)C	0.014

### C11H11ClN2O2

isomer	ΔH relative to the lowest isomer listed (eV)
CC(=O)N[C@H]1C(=O)N[C@H]1c1ccc(Cl)cc1	0.000
CC(=O)N[C@H]1C(=O)N[C@@H]1c1ccc(Cl)cc1	0.019

### C9H15N

isomer	ΔH relative to the lowest isomer listed (eV)
CC#C/C=N\CC(C)(C)C	0.000
CC#C/C=N/CC(C)(C)C	0.001

### C16H24N4OS2

isomer	ΔH relative to the lowest isomer listed (eV)
CS[C@H]1C[C@@H](S)[C@H](NC(=O)N[C@@H]2NCCc3ccccc32)[C@H]1N	0.124
CS[C@H]1C[C@@H](S)[C@H](NC(=O)N[C@H]2NCCc3ccccc32)[C@H]1N	0.112
CS[C@H]1C[C@H](S)[C@@H](NC(=O)N[C@H]2NCCc3ccccc32)[C@H]1N	0.020
CS[C@H]1C[C@H](S)[C@@H](NC(=O)N[C@H]2NCCc3ccccc32)[C@@H]1N	0.000